**Reaction energies (calculated, gas phase, 298.15 K, from a machine-learned potential, ±0.03 eV)**

reaction	reaction enthalpy (eV)	Gibbs energy of reaction (eV)
COC(O)c1cc(NC(C)=O)ccn1 -> CC(=O)Nc1ccnc(C=O)c1 + CO	0.468	-0.093
CC(=O)Nc1cc(C=O)ncc1Cl + Cl -> CC(=O)Nc1ccnc(C=O)c1 + ClCl	1.220	1.197
CC(=O)Nc1ccnc(CO)c1 -> CC(=O)Nc1ccnc(C=O)c1 + [H][H]	0.745	0.376